## Reaction thermochemistry (calculated, gas phase, 298.15 K, from a machine-learned potential, ±3 kJ/mol)

reaction: type | heat of reaction (kJ/mol) | ΔG (kJ/mol)
CCCC=NCC(=O)OC + [H][H] → CCCCNCC(=O)OC: hydrogenation of the C=N bond | -91.6 | -53.8
CCCC=NCC(=O)OC + O → CCCC=NCC(=O)O + CO: hydrolysis of the C(=O)-O bond | 15.5 | 11.7
CCCC=NCC(=O)OC + C → CC + CCC=NCC(=O)OC: exchange of groups with methane | 10.5 | 6.9
CCCC=NCC(=O)OC + ClCl → CCCC=NCC(=O)OCCl + Cl: chlorination of a saturated carbon | -117.6 | -114.9
CCCC=NCC(=O)OC + ClCl → COC(=O)CN=CCC(C)Cl + Cl: chlorination of a saturated carbon | -127.8 | -124.7
CCCC=NCC(C)(C)C + C → CC + CCCC=NCC(C)C: exchange of groups with methane | 23.7 | 18.3
CCCC=NCC(C)(C)C + [H][H] → CCCCNCC(C)(C)C: hydrogenation of the C=N bond | -76.8 | -40.0
CCCC=NCC(C)(C)C + ClCl → CCCC=NC(Cl)C(C)(C)C + Cl: chlorination of a saturated carbon | -136.5 | -132.6
CCCC=NCC(C)(C)C + ClCl → CCCC=NCC(C)(C)CCl + Cl: chlorination of a saturated carbon | -122.9 | -117.2
CCCC=NCC(C)(C)C + C → CC + CCC=NCC(C)(C)C: exchange of groups with methane | 10.7 | 7.5
CCCC=NCC(C)=O + ClCl → CCC(Cl)C=NCC(C)=O + Cl: chlorination of a saturated carbon | -124.6 | -120.8
CCCC=NCC(C)=O + C#N → CCCC=NCC(C)(O)C#N: addition of hydrogen cyanide to the carbonyl group | -61.5 | -11.0
CCCC=NCC(C)=O + CO → CCCC=NCC(C)(O)OC: addition of methanol to the carbonyl group | -48.6 | 9.2
CCCC=NCC(C)=O + CN → CCCC=NCC(C)=NC + O: imine formation with methylamine | -2.4 | 1.9
CCCC=NCC(C)=O + [H][H] → CCCC=NCC(C)O: hydrogenation of the C=O bond | -70.7 | -31.7
CCCC=NCC(C)=O + C → CC(C)=O + CCCC=NC: exchange of groups with methane | 13.0 | 2.7
CCCC=NCC(C)=O + [H][H] → CCCCNCC(C)=O: hydrogenation of the C=N bond | -85.0 | -46.1
CCCC=NCC(C)=O + O → CCCC=NCC(C)(O)O: hydration of the carbonyl group | -36.7 | 15.9
CCCC=NCC(C)C + ClCl → CCCC=NCC(C)CCl + Cl: chlorination of a saturated carbon | -124.7 | -120.5
CCCC=NCC(C)C + [H][H] → CCCCNCC(C)C: hydrogenation of the C=N bond | -77.5 | -41.3
CCCC=NCC(C)C + C → CC + CCC=NCC(C)C: exchange of groups with methane | 10.7 | 7.0
CCCC=NCC(C)C + ClCl → CC(C)CN=CCC(C)Cl + Cl: chlorination of a saturated carbon | -128.1 | -122.8
CCCC=NCC(F)(F)F + C → C=NCC(F)(F)F + CCCC: exchange of groups with methane | 38.2 | 31.5
CCCC=NCC(F)(F)F + ClCl → CC(Cl)CC=NCC(F)(F)F + Cl: chlorination of a saturated carbon | -131.0 | -126.1
CCCC=NCC(F)(F)F + [H][H] → CCCCNCC(F)(F)F: hydrogenation of the C=N bond | -84.5 | -47.8
CCCC=NCC(F)(F)F + ClCl → FC(F)(F)CN=CCCCCl + Cl: chlorination of a saturated carbon | -124.0 | -118.5
CCCC=NCC(F)(F)F + C → CC=NCC(F)(F)F + CCC: exchange of groups with methane | 10.9 | 3.6
CCCC=NCC1CC1 + [H][H] → CCCC=NCCCC: opening of the three-membered ring with hydrogen | -149.9 | -118.9
CCCC=NCC1CC1 + C → CC + CCC=NCC1CC1: exchange of groups with methane | 10.9 | 6.6
CCCC=NCC1CC1 + ClCl → CCCC=NCC1(Cl)CC1 + Cl: chlorination of a saturated carbon | -127.1 | -123.0
CCCC=NCC1CC1 + ClCl → CCC(Cl)C=NCC1CC1 + Cl: chlorination of a saturated carbon | -124.5 | -121.5
CCCC=NCC1CC1 + [H][H] → CCCC=NCC(C)C: opening of the three-membered ring with hydrogen | -159.1 | -126.3
CCCC=NCC1CC1 + C → CC=NCC1CC1 + CCC: exchange of groups with methane | 10.7 | 3.0
CCCC=NCC1CC1 + [H][H] → CCCCNCC1CC1: hydrogenation of the C=N bond | -82.3 | -47.0
CCCC=NCC=O + O → CCCC=NCC(O)O: hydration of the carbonyl group | -44.1 | 7.5
CCCC=NCC=O + NO → CCCC=NCC=NO + O: oxime formation | -55.3 | -47.8
CCCC=NCC=O + CO → CCCC=NCC(O)OC: addition of methanol to the carbonyl group | -55.8 | 0.2
CCCC=NCC=O + ClCl → CCC(Cl)C=NCC=O + Cl: chlorination of a saturated carbon | -122.4 | -118.5
CCCC=NCC=O + [H][H] → CCCC=NCCO: hydrogenation of the C=O bond | -82.5 | -43.2
CCCC=NCC=O + [H][H] → CCCCNCC=O: hydrogenation of the C=N bond | -86.0 | -47.9
CCCC=NCC=O + C → C=O + CCCC=NCC: exchange of groups with methane | 38.1 | 34.1
CCCC=NCC=O + C → CC=O + CCCC=NC: exchange of groups with methane | 10.2 | 2.0
CCCC=NCCC + [H][H] → CCCCNCCC: hydrogenation of the C=N bond | -79.2 | -42.7
CCCC=NCCC + ClCl → CCCN=CC(Cl)CC + Cl: chlorination of a saturated carbon | -126.7 | -124.0
CCCC=NCCC + C → CC + CCCC=NCC: exchange of groups with methane | 11.9 | 8.7
CCCC=NCCC + ClCl → CCCC=NCC(C)Cl + Cl: chlorination of a saturated carbon | -135.2 | -129.5
CCCC=NCCc1ccccc1 + C → CC + CCC=NCCc1ccccc1: exchange of groups with methane | 11.5 | 6.3
CCCC=NCCc1ccccc1 + ClCl → CCCC=NCCc1ccc(Cl)cc1 + Cl: chlorination of the aromatic ring | -124.1 | -123.2
CCCC=NCCc1ccccc1 + O[N+](=O)[O-] → CCCC=NCCc1ccccc1[N+](=O)[O-] + O: nitration of the aromatic ring with nitric acid | -120.1 | -111.5
CCCC=NCCc1ccccc1 + ClCl → CCCC=NCCc1cccc(Cl)c1 + Cl: chlorination of the aromatic ring | -118.6 | -119.4
CCCC=NCCc1ccccc1 + O[N+](=O)[O-] → CCCC=NCCc1cccc([N+](=O)[O-])c1 + O: nitration of the aromatic ring with nitric acid | -129.8 | -124.0
CCCC=NCCc1ccccc1 + C → CCCC=NC + CCc1ccccc1: exchange of groups with methane | 25.2 | 10.1
CCCC=NCCc1ccccc1 + [H][H] → CCCCNCCc1ccccc1: hydrogenation of the C=N bond | -78.9 | -44.2
CCCC=NCCc1ccccc1 + ClCl → ClCCCC=NCCc1ccccc1 + Cl: chlorination of a saturated carbon | -125.5 | -120.9
CCCC=NCOC(C)=O + C → CC + CCC=NCOC(C)=O: exchange of groups with methane | 12.5 | 7.7
CCCC=NCOC(C)=O + C → CC + CCCC=NCOC=O: exchange of groups with methane | 45.0 | 42.1
CCCC=NCOC(C)=O + [H][H] → CCCCNCOC(C)=O: hydrogenation of the C=N bond | -99.9 | -64.5
CCCC=NCOC(C)=O + ClCl → CCCC=NCOC(=O)CCl + Cl: chlorination of a saturated carbon | -96.6 | -92.1
CCCC=NCOC(C)=O + ClCl → CCC(Cl)C=NCOC(C)=O + Cl: chlorination of a saturated carbon | -121.1 | -118.6
CCCC=NCOC(C)=O + O → CC(=O)O + CCCC=NCO: hydrolysis of the C(=O)-O bond | 12.8 | 3.6
CCCC=NCS + C → C=NCS + CCCC: exchange of groups with methane | 36.5 | 30.3
CCCC=NCS + ClCl → SCN=CCCCCl + Cl: chlorination of a saturated carbon | -122.1 | -118.9
CCCC=NCS + [H][H] → CCCCNCS: hydrogenation of the C=N bond | -88.4 | -49.2
CCCC=NCS + ClCl → CCCC=NC(S)Cl + Cl: chlorination of a saturated carbon | -124.3 | -120.6
CCCC=NCSC + C → CC + CCC=NCSC: exchange of groups with methane | 10.7 | 7.6
CCCC=NCSC + ClCl → CCC(Cl)C=NCSC + Cl: chlorination of a saturated carbon | -126.4 | -123.1
CCCC=NCSC + OO → CCCC=NCS(C)=O + O: oxidation of the sulfur atom with hydrogen peroxide | -226.7 | -216.3
CCCC=NCSC + ClCl → CCCC=NC(Cl)SC + Cl: chlorination of a saturated carbon | -122.5 | -117.8
CCCC=NCSC + [H][H] → CCCCNCSC: hydrogenation of the C=N bond | -87.6 | -50.7